# Bond lengths and angles (calculated, gas phase, atoms numbered as in the SMILES, hydrogens last)

## C[C@H](CO)/C(=N\O)[C@@H]1CCCSC1

{"bond": "C1-C2", "length_angstrom": 1.528}
{"bond": "C2-C3", "length_angstrom": 1.525}
{"bond": "C3-O4", "length_angstrom": 1.417}
{"bond": "C2-C5", "length_angstrom": 1.506}
{"bond": "C5=N6", "length_angstrom": 1.278}
{"bond": "N6-O7", "length_angstrom": 1.412}
{"bond": "C5-C8", "length_angstrom": 1.513}
{"bond": "C8-C9", "length_angstrom": 1.531}
{"bond": "C9-C10", "length_angstrom": 1.525}
{"bond": "C10-C11", "length_angstrom": 1.521}
{"bond": "C11-S12", "length_angstrom": 1.806}
{"bond": "S12-C13", "length_angstrom": 1.804}
{"bond": "C13-C8", "length_angstrom": 1.531}
{"bond": "C1-H14", "length_angstrom": 1.090}
{"bond": "C1-H15", "length_angstrom": 1.090}
{"bond": "C1-H16", "length_angstrom": 1.089}
{"bond": "C2-H17", "length_angstrom": 1.089}
{"bond": "C3-H18", "length_angstrom": 1.090}
{"bond": "C3-H19", "length_angstrom": 1.094}
{"bond": "O4-H20", "length_angstrom": 0.960}
{"bond": "O7-H21", "length_angstrom": 0.959}
{"bond": "C8-H22", "length_angstrom": 1.093}
{"bond": "C9-H23", "length_angstrom": 1.093}
{"bond": "C9-H24", "length_angstrom": 1.092}
{"bond": "C10-H25", "length_angstrom": 1.093}
{"bond": "C10-H26", "length_angstrom": 1.092}
{"bond": "C11-H27", "length_angstrom": 1.089}
{"bond": "C11-H28", "length_angstrom": 1.092}
{"bond": "C13-H29", "length_angstrom": 1.089}
{"bond": "C13-H30", "length_angstrom": 1.091}

{"angle": "C1-C2-C3", "value_degrees": 110.6}
{"angle": "C1-C2-C5", "value_degrees": 111.4}
{"angle": "C3-C2-C5", "value_degrees": 110.3}
{"angle": "C2-C3-O4", "value_degrees": 112.7}
{"angle": "C2-C5-N6", "value_degrees": 125.2}
{"angle": "C2-C5-C8", "value_degrees": 119.5}
{"angle": "N6-C5-C8", "value_degrees": 115.3}
{"angle": "C5-N6-O7", "value_degrees": 112.8}
{"angle": "C5-C8-C9", "value_degrees": 111.6}
{"angle": "C5-C8-C13", "value_degrees": 109.9}
{"angle": "C9-C8-C13", "value_degrees": 111.6}
{"angle": "C8-C9-C10", "value_degrees": 112.9}
{"angle": "C9-C10-C11", "value_degrees": 112.4}
{"angle": "C10-C11-S12", "value_degrees": 112.3}

## C[C@H](CO)[C@H](CO)c1cc2ncncc2cc1C#N

{"bond": "C1-C2", "length_angstrom": 1.525}
{"bond": "C2-C3", "length_angstrom": 1.520}
{"bond": "C3-O4", "length_angstrom": 1.423}
{"bond": "C2-C5", "length_angstrom": 1.540}
{"bond": "C5-C6", "length_angstrom": 1.525}
{"bond": "C6-O7", "length_angstrom": 1.421}
{"bond": "C5-C8", "length_angstrom": 1.511}
{"bond": "C8:C9", "length_angstrom": 1.376}
{"bond": "C9:C10", "length_angstrom": 1.411}
{"bond": "C10:N11", "length_angstrom": 1.364}
{"bond": "N11:C12", "length_angstrom": 1.309}
{"bond": "C12:N13", "length_angstrom": 1.363}
{"bond": "N13:C14", "length_angstrom": 1.310}
{"bond": "C14:C15", "length_angstrom": 1.415}
{"bond": "C15:C16", "length_angstrom": 1.407}
{"bond": "C16:C17", "length_angstrom": 1.378}
{"bond": "C17-C18", "length_angstrom": 1.436}
{"bond": "C18#N19", "length_angstrom": 1.158}
{"bond": "C17:C8", "length_angstrom": 1.429}
{"bond": "C15:C10", "length_angstrom": 1.410}
{"bond": "C1-H20", "length_angstrom": 1.088}
{"bond": "C1-H21", "length_angstrom": 1.090}
{"bond": "C1-H22", "length_angstrom": 1.090}
{"bond": "C2-H23", "length_angstrom": 1.092}
{"bond": "C3-H24", "length_angstrom": 1.093}
{"bond": "C3-H25", "length_angstrom": 1.094}
{"bond": "O4-H26", "length_angstrom": 0.958}
{"bond": "C5-H27", "length_angstrom": 1.091}
{"bond": "C6-H28", "length_angstrom": 1.094}
{"bond": "C6-H29", "length_angstrom": 1.092}
{"bond": "O7-H30", "length_angstrom": 0.958}
{"bond": "C9-H31", "length_angstrom": 1.080}
{"bond": "C12-H32", "length_angstrom": 1.082}
{"bond": "C14-H33", "length_angstrom": 1.085}
{"bond": "C16-H34", "length_angstrom": 1.082}

{"angle": "C1-C2-C3", "value_degrees": 110.6}
{"angle": "C1-C2-C5", "value_degrees": 111.4}
{"angle": "C3-C2-C5", "value_degrees": 110.3}
{"angle": "C2-C3-O4", "value_degrees": 108.0}
{"angle": "C2-C5-C6", "value_degrees": 112.5}
{"angle": "C2-C5-C8", "value_degrees": 112.6}
{"angle": "C6-C5-C8", "value_degrees": 110.1}
{"angle": "C5-C6-O7", "value_degrees": 108.7}
{"angle": "C5-C8-C9", "value_degrees": 121.6}
{"angle": "C5-C8-C17", "value_degrees": 120.1}
{"angle": "C9-C8-C17", "value_degrees": 118.3}
{"angle": "C8-C9-C10", "value_degrees": 121.1}
{"angle": "C9-C10-N11", "value_degrees": 119.4}
{"angle": "C9-C10-C15", "value_degrees": 119.7}